# Effects of one substituent, computed (isolated molecules, 298.15 K, machine-learned potential, ±1.9 kJ/mol)

## Bond dissociation enthalpy

| substituent | molecule | product | bond dissociation enthalpy (kJ/mol) |
| --- | --- | --- | --- |
| ethyl | CCCS(=O)(=O)NC | CCCS([NH])(=O)=O + [CH3] | 363.3 |
| formyl | CNS(=O)(=O)CC=O | [CH3] + [NH]S(=O)(=O)CC=O | 374.0 |
| benzyl | CNS(=O)(=O)CCc1ccccc1 | [CH3] + [NH]S(=O)(=O)CCc1ccccc1 | 364.2 |
| bromo | CNS(=O)(=O)CBr | [CH3] + [NH]S(=O)(=O)CBr | 376.2 |
| amino | CNS(=O)(=O)CN | [CH3] + [NH]S(=O)(=O)CN | 363.4 |
| cyclopropyl | CNS(=O)(=O)CC1CC1 | [CH3] + [NH]S(=O)(=O)CC1CC1 | 365.3 |
| ethynyl | C#CCS(=O)(=O)NC | C#CCS([NH])(=O)=O + [CH3] | 373.5 |
| acetamido | CNS(=O)(=O)CNC(C)=O | [CH3] + CC(=O)NCS([NH])(=O)=O | 375.3 |

## Proton affinity

| substituent | molecule | product | proton affinity (kJ/mol) |
| --- | --- | --- | --- |
| methoxy | C=C(C)C(=N)COC | C=C(C)C(=[NH2+])COC | 965.3 |
| hydroxy | C=C(C)C(=N)CO | C=C(C)C(=[NH2+])CO | 951.7 |
| H | C=C(C)C(C)=N | C=C(C)C(C)=[NH2+] | 950.7 |
| propynyl | C=C(C)C(=N)CC#CC | C=C(C)C(=[NH2+])CC#CC | 964.0 |
| acetoxy | C=C(C)C(=N)COC(C)=O | C=C(C)C(=[NH2+])COC(C)=O | 949.2 |
| carbamoyl | C=C(C)C(=N)CC(N)=O | C=C(C)C(=[NH2+])CC(N)=O | 973.2 |
| aminomethyl | C=C(C)C(=N)CCN | C=C(C)C(=[NH2+])CCN | 997.7 |